Vibrations (calculated, isolated molecules, harmonic)

O=C(O)[C@H]1CCC[C@@H](CNCOc2ccc(OC(F)(F)F)s2)C1, C14H18F3NO4S

Vibrational wavenumbers, cm⁻¹: 7, 15, 17, 30, 36, 53, 58, 66, 80, 121, 139, 164, 174, 197, 224, 251, 266, 292, 327, 344, 345, 355, 362, 398, 451, 462, 470, 501, 531, 540, 542, 566, 590, 599, 627, 636, 659, 686, 728, 744, 747, 760, 774, 785, 799, 846, 864, 869, 903, 909, 920, 925, 953, 971, 985, 1009, 1053, 1066, 1091, 1100, 1124, 1128, 1153, 1172, 1191, 1197, 1210, 1228, 1228, 1234, 1249, 1256, 1268, 1278, 1298, 1302, 1305, 1312, 1334, 1346, 1352, 1370, 1374, 1378, 1384, 1401, 1410, 1422, 1431, 1489, 1494, 1495, 1507, 1510, 1517, 1523, 1555, 1611, 1813, 2975, 2993, 3010, 3022, 3027, 3033, 3043, 3050, 3072, 3081, 3082, 3094, 3096, 3145, 3224, 3239, 3541, 3769
Zero-point energy: 202.0 kcal/mol
Entropy at 298.15 K (vibrations below 60 cm^-1 counted as 60): 659.4 J/(mol K)
Rotational constants (GHz): 0.422, 0.076, 0.070

CSNC(=O)N[S@](C)=O, C3H8N2O2S2

Vibrational wavenumbers, cm⁻¹: 46, 54, 89, 121, 138, 202, 226, 248, 292, 328, 374, 408, 478, 538, 600, 662, 710, 712, 771, 863, 892, 959, 972, 984, 992, 1038, 1145, 1232, 1339, 1358, 1376, 1453, 1458, 1469, 1476, 1492, 1791, 3036, 3048, 3133, 3146, 3154, 3169, 3463, 3592
Zero-point energy: 78.7 kcal/mol
Entropy at 298.15 K (vibrations below 60 cm^-1 counted as 60): 437.1 J/(mol K)
Rotational constants (GHz): 1.829, 0.769, 0.666